Isomers, calculated (isolated molecules, 298.15 K):

C8H8ClF3O (±0.6 kcal/mol):

isomer	ΔH relative to the lowest isomer listed (kcal/mol)
FC(F)(F)O/C=C/C=C/C=C/CCl	25.0
FC(F)(F)CC[C@H](Cl)c1ccco1	0.0

C8H12OS (±0.2 kcal/mol):

isomer	ΔH relative to the lowest isomer listed (kcal/mol)
C=C[C@H]1CCC(=O)[C@H](S)C1	0.1
C=C[C@H]1CCC(=O)[C@@H](S)C1	0.0

C7H15NO2S (±0.2 kcal/mol):

isomer	ΔH relative to the lowest isomer listed (kcal/mol)
CCC/N=C(/C[S@](C)=O)OC	3.1
CCC/N=C(\C[S@](C)=O)OC	0.0

C14H20OS (±0.7 kcal/mol):

isomer	ΔH relative to the lowest isomer listed (kcal/mol)
C=C[C@H](OC/C=C/C(C)(C)C)c1cccs1	52.2
CS[C@H](CCCc1ccccc1)CC(C)=O	13.0
CC(C)(C)COC(=S)CCc1ccccc1	12.9
Cc1ccc(CC(=S)OCC(C)(C)C)cc1	12.4
CC(C)(C)CC(=O)SCCc1ccccc1	1.2
Cc1ccc(CSC(=O)CC(C)(C)C)cc1	0.0

C17H29BO4 (±0.3 kcal/mol):

isomer	ΔH relative to the lowest isomer listed (kcal/mol)
O=C([C@H]1CCC[C@H](OCC2CC2)C1)[C@H]1CCC[C@H](B(O)O)C1	0.8
O=C([C@H]1CCC[C@H](B(O)O)C1)[C@@H]1CCC[C@H](OCC2CC2)C1	0.3
O=C([C@H]1CCC[C@H](B(O)O)C1)[C@@H]1CCC[C@@H](OCC2CC2)C1	0.0

C5H10N2O3 (±0.2 kcal/mol):

isomer	ΔH relative to the lowest isomer listed (kcal/mol)
NC[C@H]1CO[C@@H]([N+](=O)[O-])C1	0.9
NC[C@H]1CO[C@H]([N+](=O)[O-])C1	0.0

C13H16S (±0.2 kcal/mol):

isomer	ΔH relative to the lowest isomer listed (kcal/mol)
C(=C/[C@H]1C[C@H]1c1cccs1)/C1CCC1	1.3
C(=C\[C@H]1C[C@@H]1c1cccs1)/C1CCC1	0.9
C(=C/[C@H]1C[C@@H]1c1cccs1)/C1CCC1	0.9
C(=C\[C@H]1C[C@H]1c1cccs1)/C1CCC1	0.0

C11H8FN (±0.6 kcal/mol):

isomer	ΔH relative to the lowest isomer listed (kcal/mol)
N#C[C@H]1[C@H]2[C@H](c3ccc(F)cc3)[C@@H]12	55.9
Fc1cnccc1-c1ccccc1	1.9
Fc1ccc(-c2cccnc2)cc1	0.0